Electron affinities of radicals, computed (isolated molecules, 298.15 K, from a machine-learned potential, ±2 kJ/mol)

radical: anion, electron affinity (kJ/mol)
- CC(=O)N1CCC([NH])CC1: CC(=O)N1CCC([NH-])CC1, 121.0
- [CH2]C(=O)N1CCC(N)CC1: [CH2-]C(=O)N1CCC(N)CC1, 161.1
- COCN[CH]S(C)(=O)=O: COCN[CH-]S(C)(=O)=O, 165.2
- [CH2]C(=O)OC(C=C)CC(Cl)C=C: C=CC(Cl)CC(C=C)OC([CH2-])=O, 192.7
- COC[N]CS(C)(=O)=O: COC[N-]CS(C)(=O)=O, 208.7
- [CH2]C(=O)Nc1ccnc(C(C)(C)C)c1: [CH2-]C(=O)Nc1ccnc(C(C)(C)C)c1, 214.0
- [CH2]S(=O)(=O)CNCOC: [CH2-]S(=O)(=O)CNCOC, 238.3
- CC(=O)[N]c1ccnc(C(C)(C)C)c1: CC(=O)[N-]c1ccnc(C(C)(C)C)c1, 301.1
- C=Cc1nccc2c1=N[N]C=2: C=Cc1nccc2c[n-]nc12, 309.4